Isomers of C12H20BN3O5S, computed (isolated molecules, 298.15 K, from a machine-learned potential, ±1.3 kJ/mol)

isomer: enthalpy above the lowest of these (kJ/mol)
CS[C@@H]1[C@@H]([C@H](C)CB(O)O)[C@H](Oc2nnon2)C[C@@H]1C(C)=O: 26.5
CS[C@@H]1[C@@H]([C@H](C)CB(O)O)[C@@H](Oc2nnon2)C[C@@H]1C(C)=O: 20.1
CS[C@@H]1[C@@H]([C@H](C)CB(O)O)[C@@H](Oc2nnon2)C[C@H]1C(C)=O: 15.3
CS[C@@H]1[C@@H]([C@@H](C)CB(O)O)[C@@H](Oc2nnon2)C[C@@H]1C(C)=O: 0.0